Isomers of C12H18ClN5O4, computed (gas phase, 298.15 K, machine-learned potential, ±0.3 kcal/mol)

{"isomer": "CC(=O)N[C@]1(NO)NC[C@H](Cl)[C@H](OCc2cccnc2O)N1", "delta_h_relative_to_the_lowest_isomer_listed_kcal_per_mol": 0.0}
{"isomer": "CC(=O)N[C@]1(NO)NC[C@@H](Cl)[C@H](OCc2cccnc2O)N1", "delta_h_relative_to_the_lowest_isomer_listed_kcal_per_mol": 1.7}
{"isomer": "CC(=O)N[C@]1(NO)NC[C@H](Cl)[C@@H](OCc2cccnc2O)N1", "delta_h_relative_to_the_lowest_isomer_listed_kcal_per_mol": 4.0}
{"isomer": "CC(=O)N[C@]1(NO)NC[C@@H](Cl)[C@@H](OCc2cccnc2O)N1", "delta_h_relative_to_the_lowest_isomer_listed_kcal_per_mol": 4.9}